Computed conformers (isolated molecules, atoms numbered as in the SMILES, hydrogens last, from a machine-learned potential, ±0.4 kJ/mol)

**NC(=O)c1nc(S)cs1**

conformer: shape | energy above the lowest (kJ/mol)
1: H10-N1-C2-O3 -180°; N1-C2-C4-N5 0°; N5-C6-S7-H12 -1° | 0.00
2: H10-N1-C2-O3 -179°; N1-C2-C4-N5 0°; N5-C6-S7-H12 178° | 0.98
3: H10-N1-C2-O3 177°; N1-C2-C4-N5 -180°; N5-C6-S7-H12 0° | 32.20

**C#CCC(=C)/C=C/O**

1: C2-C3-C4-C5 0°; C3-C4-C6-C7 0°; C6-C7-O8-H16 0° | 0.00
2: C2-C3-C4-C5 113°; C3-C4-C6-C7 1°; C6-C7-O8-H16 0° | 1.62
3: C2-C3-C4-C5 0°; C3-C4-C6-C7 0°; C6-C7-O8-H16 -180° | 4.72
4: C2-C3-C4-C5 114°; C3-C4-C6-C7 2°; C6-C7-O8-H16 -178° | 5.23
5: C2-C3-C4-C5 -2°; C3-C4-C6-C7 139°; C6-C7-O8-H16 -3° | 9.59

**C#CCC(=C)/C=C\O**

1: C2-C3-C4-C5 -111°; C3-C4-C6-C7 -12°; C6-C7-O8-H16 -20° | 0.00
2: C2-C3-C4-C5 -1°; C3-C4-C6-C7 136°; C6-C7-O8-H16 -3° | 0.34
3: C2-C3-C4-C5 119°; C3-C4-C6-C7 -138°; C6-C7-O8-H16 3° | 2.83
4: C2-C3-C4-C5 118°; C3-C4-C6-C7 138°; C6-C7-O8-H16 -5° | 3.57
5: C2-C3-C4-C5 0°; C3-C4-C6-C7 0°; C6-C7-O8-H16 180° | 5.88